Proton affinities of C1SCC(C2CC2)S1 (calculated, gas phase, 298.15 K, ±0.5 kcal/mol)

ion formed          atom  proton affinity (kcal/mol)
C1SCC(C2CC2)[SH+]1  S     202.1
C1SC(C2CC2)C[SH+]1  S     199.8